**Conformers (computed, isolated molecules, atoms numbered as in the SMILES, hydrogens last, ±0.4 kJ/mol)**

NC(=O)N1CCCC[C@@H]1/C=N/c1cc2cccc(CO)c2s1

conformer  shape                                                                                                                                 relative energy (kJ/mol)
1          H23-N1-C2-O3 10°; N1-C2-N4-C5 165°; C8-C9-C10-N11 131°; C10-N11-C12-C13 178°; C17-C18-C19-O20 -2°; hydrogen bond N1-H···N11 2.26 Å    0.0
2          H23-N1-C2-O3 -12°; N1-C2-N4-C5 -9°; C8-C9-C10-N11 -125°; C10-N11-C12-C13 43°; C17-C18-C19-O20 17°                                     4.0
3          H23-N1-C2-O3 145°; N1-C2-N4-C5 165°; C8-C9-C10-N11 133°; C10-N11-C12-C13 -44°; C17-C18-C19-O20 -15°; hydrogen bond N1-H···N11 2.27 Å  6.6
4          H23-N1-C2-O3 145°; N1-C2-N4-C5 166°; C8-C9-C10-N11 131°; C10-N11-C12-C13 -43°; C17-C18-C19-O20 104°; hydrogen bond N1-H···N11 2.28 Å  7.9
5          H23-N1-C2-O3 146°; N1-C2-N4-C5 166°; C8-C9-C10-N11 131°; C10-N11-C12-C13 -43°; C17-C18-C19-O20 -98°; hydrogen bond N1-H···N11 2.28 Å  8.2

CC(C)COC(=S)Cc1ccccc1

conformer  shape                                                                                    relative energy (kJ/mol)
1          C1-C2-C4-O5 59°; C2-C4-O5-C6 84°; C4-O5-C6-S7 5°; O5-C6-C8-C9 73°; C6-C8-C9-C10 77°      0.0
2          C1-C2-C4-O5 63°; C2-C4-O5-C6 -175°; C4-O5-C6-S7 -2°; O5-C6-C8-C9 -73°; C6-C8-C9-C10 93°  0.5
3          C1-C2-C4-O5 176°; C2-C4-O5-C6 175°; C4-O5-C6-S7 3°; O5-C6-C8-C9 72°; C6-C8-C9-C10 80°    0.5
4          C1-C2-C4-O5 -64°; C2-C4-O5-C6 174°; C4-O5-C6-S7 2°; O5-C6-C8-C9 68°; C6-C8-C9-C10 86°    1.7